## Computed conformers (gas phase, atoms numbered as in the SMILES, hydrogens last, from a machine-learned potential, ±0.4 kJ/mol)

### N#CC[C@@H]1C[C@@H]1c1ccc(Cl)cc1

{"conformer": "1", "shape": "C2-C3-C4-C5 157°; C5-C6-C7-C8 35°", "energy_above_the_lowest_kj_per_mol": 0.00}
{"conformer": "2", "shape": "C2-C3-C4-C5 -83°; C5-C6-C7-C8 -150°", "energy_above_the_lowest_kj_per_mol": 2.93}
{"conformer": "3", "shape": "C2-C3-C4-C5 10°; C5-C6-C7-C8 29°", "energy_above_the_lowest_kj_per_mol": 7.21}

### O=CC/C(O)=C/[N+](=O)[O-]

{"conformer": "1", "shape": "O1-C2-C3-C4 -135°; C2-C3-C4-O5 -65°; C3-C4-O5-H13 178°; C4-C6-N7-O8 -179°; hydrogen bond O5-H···O9 1.69 Å", "energy_above_the_lowest_kj_per_mol": 0.00}
{"conformer": "2", "shape": "O1-C2-C3-C4 -147°; C2-C3-C4-O5 60°; C3-C4-O5-H13 -180°; C4-C6-N7-O8 180°; hydrogen bond O5-H···O9 1.70 Å", "energy_above_the_lowest_kj_per_mol": 2.23}
{"conformer": "3", "shape": "O1-C2-C3-C4 0°; C2-C3-C4-O5 179°; C3-C4-O5-H13 180°; C4-C6-N7-O8 0°; hydrogen bond O5-H···O8 1.67 Å", "energy_above_the_lowest_kj_per_mol": 4.19}

### COc1ccc(F)cn1

{"conformer": "1", "shape": "C1-O2-C3-C4 180°", "energy_above_the_lowest_kj_per_mol": 0.00}
{"conformer": "2", "shape": "C1-O2-C3-C4 -1°", "energy_above_the_lowest_kj_per_mol": 17.20}